Computed conformers (gas phase, atoms numbered as in the SMILES, hydrogens last, from a machine-learned potential, ±0.004 eV)

COCCC(=O)OC(=O)CS:

| conformer | shape | energy above the lowest (eV) |
| --- | --- | --- |
| 1 | C1-O2-C3-C4 180°; O2-C3-C4-C5 -52°; C3-C4-C5-O6 122°; C4-C5-O7-C8 162°; C5-O7-C8-O9 129° | 0.000 |
| 2 | C1-O2-C3-C4 -69°; O2-C3-C4-C5 -46°; C3-C4-C5-O6 113°; C4-C5-O7-C8 162°; C5-O7-C8-O9 139° | 0.075 |
| 3 | C1-O2-C3-C4 -180°; O2-C3-C4-C5 76°; C3-C4-C5-O6 116°; C4-C5-O7-C8 -48°; C5-O7-C8-O9 -19° | 0.081 |
| 4 | C1-O2-C3-C4 177°; O2-C3-C4-C5 -55°; C3-C4-C5-O6 133°; C4-C5-O7-C8 169°; C5-O7-C8-O9 130° | 0.081 |
| 5 | C1-O2-C3-C4 -180°; O2-C3-C4-C5 -179°; C3-C4-C5-O6 -17°; C4-C5-O7-C8 44°; C5-O7-C8-O9 9° | 0.117 |

COCCC(=O)OC(=O)C[Si](C)(C)C:

| conformer | shape | energy above the lowest (eV) |
| --- | --- | --- |
| 1 | C1-O2-C3-C4 -173°; O2-C3-C4-C5 67°; C3-C4-C5-O6 35°; C4-C5-O7-C8 173°; C5-O7-C8-O9 142° | 0.000 |
| 2 | C1-O2-C3-C4 -175°; O2-C3-C4-C5 66°; C3-C4-C5-O6 87°; C4-C5-O7-C8 133°; C5-O7-C8-O9 -12° | 0.008 |
| 3 | C1-O2-C3-C4 179°; O2-C3-C4-C5 -63°; C3-C4-C5-O6 -63°; C4-C5-O7-C8 -173°; C5-O7-C8-O9 -157° | 0.027 |
| 4 | C1-O2-C3-C4 -76°; O2-C3-C4-C5 -176°; C3-C4-C5-O6 -20°; C4-C5-O7-C8 45°; C5-O7-C8-O9 9° | 0.078 |
| 5 | C1-O2-C3-C4 -179°; O2-C3-C4-C5 -179°; C3-C4-C5-O6 -124°; C4-C5-O7-C8 153°; C5-O7-C8-O9 -31° | 0.083 |

COCCC(=O)OC(=O)Cc1ccc(F)cc1:

| conformer | shape | energy above the lowest (eV) |
| --- | --- | --- |
| 1 | C1-O2-C3-C4 -177°; O2-C3-C4-C5 62°; C3-C4-C5-O6 51°; C4-C5-O7-C8 173°; C5-O7-C8-O9 122° | 0.000 |
| 2 | C1-O2-C3-C4 78°; O2-C3-C4-C5 76°; C3-C4-C5-O6 125°; C4-C5-O7-C8 -51°; C5-O7-C8-O9 -15° | 0.023 |
| 3 | C1-O2-C3-C4 180°; O2-C3-C4-C5 179°; C3-C4-C5-O6 0°; C4-C5-O7-C8 176°; C5-O7-C8-O9 120° | 0.041 |
| 4 | C1-O2-C3-C4 -76°; O2-C3-C4-C5 -176°; C3-C4-C5-O6 117°; C4-C5-O7-C8 -166°; C5-O7-C8-O9 -140° | 0.065 |
| 5 | C1-O2-C3-C4 -75°; O2-C3-C4-C5 -174°; C3-C4-C5-O6 122°; C4-C5-O7-C8 -165°; C5-O7-C8-O9 -140° | 0.066 |

COCCC(=O)OC(=O)Cc1ccncc1:

| conformer | shape | energy above the lowest (eV) |
| --- | --- | --- |
| 1 | C1-O2-C3-C4 178°; O2-C3-C4-C5 -52°; C3-C4-C5-O6 128°; C4-C5-O7-C8 159°; C5-O7-C8-O9 143° | 0.000 |
| 2 | C1-O2-C3-C4 177°; O2-C3-C4-C5 -61°; C3-C4-C5-O6 -55°; C4-C5-O7-C8 -175°; C5-O7-C8-O9 -109° | 0.015 |
| 3 | C1-O2-C3-C4 -180°; O2-C3-C4-C5 179°; C3-C4-C5-O6 3°; C4-C5-O7-C8 -162°; C5-O7-C8-O9 42° | 0.029 |
| 4 | C1-O2-C3-C4 -180°; O2-C3-C4-C5 180°; C3-C4-C5-O6 -16°; C4-C5-O7-C8 39°; C5-O7-C8-O9 17° | 0.036 |
| 5 | C1-O2-C3-C4 174°; O2-C3-C4-C5 -67°; C3-C4-C5-O6 -37°; C4-C5-O7-C8 47°; C5-O7-C8-O9 10° | 0.036 |